Distorted molecules, computed positions (bohr) and forces (hartree/bohr, ±0.00018). Atoms in the order of the SMILES, hydrogens last

**C[S@@](=O)CO/C=C/c1ccc(N)cc1**

Energy above the relaxed shape: 0.1155 hartree

atom x y z Fx Fy Fz
C1 8.016 3.670 -0.104 0.0254 -0.0022 0.0224
S2 6.801 0.895 1.172 0.0162 -0.0449 0.0402
O3 8.787 -0.330 3.022 -0.0440 0.0356 -0.0370
C4 4.476 2.580 3.267 0.0421 -0.0907 0.0606
O5 2.706 3.945 2.139 0.0581 0.0536 0.0290
C6 0.951 2.688 1.168 -0.1722 -0.0695 -0.0840
C7 0.365 0.026 0.822 0.0545 0.1355 0.0398
C8 -1.960 -0.800 0.027 -0.0267 -0.0771 -0.0566
C9 -1.862 -3.282 -1.338 0.0183 0.0539 0.0399
C10 -3.856 -4.318 -2.441 -0.0746 -0.0060 -0.0223
C11 -6.371 -3.073 -2.384 0.1301 0.0330 0.0513
N12 -8.356 -3.898 -3.506 -0.1295 -0.1150 -0.0364
C13 -6.296 -0.797 -1.182 -0.0613 0.0458 0.0246
C14 -4.269 0.337 0.042 0.0095 -0.0052 -0.0037
H15 6.562 4.751 -0.864 -0.0256 0.0160 -0.0207
H16 9.459 3.136 -1.363 0.0119 -0.0049 -0.0247
H17 8.956 4.751 1.321 0.0032 0.0068 0.0156
H18 5.755 3.551 4.457 0.0085 0.0275 0.0081
H19 3.810 0.901 4.729 0.0033 0.0376 -0.0429
H20 -0.677 4.100 0.451 0.0384 -0.0347 0.0158
H21 1.813 -1.176 1.290 0.0282 -0.0352 0.0077
H22 -0.052 -4.164 -1.345 0.0091 -0.0086 -0.0034
H23 -3.812 -6.081 -3.453 0.0069 -0.0063 -0.0009
H24 -8.387 -5.982 -3.617 0.0048 0.0568 -0.0041
H25 -10.205 -3.530 -2.740 0.0463 0.0054 -0.0136
H26 -8.178 0.262 -0.889 0.0280 -0.0181 -0.0103
H27 -4.431 2.106 0.983 -0.0090 0.0108 0.0056

**[C-]#[N+]C[C@@H]1CO1**

Energy above the relaxed shape: 0.0962 hartree

atom x y z Fx Fy Fz
C1 -0.631 2.907 4.420 0.1129 0.2870 0.2466
N2 -1.226 1.476 3.196 -0.0966 -0.3251 -0.2791
C3 -1.411 -0.561 1.211 -0.0452 0.0807 -0.0260
C4 0.935 -1.111 -0.299 0.0243 0.0098 -0.0051
C5 1.415 0.423 -2.523 0.1339 -0.1090 0.0145
O6 0.634 -2.287 -2.858 0.0025 0.0233 0.0516
H7 -3.150 0.138 0.014 0.0430 -0.0070 0.0078
H8 -2.299 -2.092 1.919 -0.0136 -0.0553 0.0384
H9 2.689 -1.616 0.832 -0.0278 -0.0022 -0.0168
H10 3.435 0.570 -3.319 -0.0337 0.0061 0.0217
H11 0.177 1.411 -3.330 -0.0997 0.0918 -0.0535

**CS(=O)(=O)C(=O)C(=O)B(O)O**

Energy above the relaxed shape: 0.1652 hartree

atom x y z Fx Fy Fz
C1 -2.773 -0.649 -4.459 0.1452 0.0099 -0.1476
S2 -0.060 -1.972 -2.634 0.0824 0.3859 -0.1178
O3 2.240 -1.228 -3.971 -0.0244 -0.0175 0.0180
O4 -0.657 -4.233 -2.108 -0.0761 -0.3272 0.0898
C5 -0.187 0.552 0.055 -0.1007 -0.0120 -0.0658
O6 -2.139 1.969 -0.127 0.0836 -0.0359 0.0258
C7 1.459 -0.014 2.148 0.0623 -0.0562 0.0196
O8 2.965 -1.960 1.947 -0.0625 0.0743 0.0023
B9 1.335 1.788 4.554 0.1867 -0.1636 0.0171
O10 3.514 1.237 6.201 -0.0633 0.0434 -0.0117
O11 -0.007 3.591 4.814 -0.1125 0.1378 0.0224
H12 -2.612 -2.019 -6.465 -0.0102 0.0303 0.0640
H13 -2.294 1.346 -5.573 -0.0153 -0.0487 0.0461
H14 -4.341 -0.842 -3.544 -0.0979 -0.0071 0.0503
H15 4.485 -0.201 5.830 0.0042 -0.0178 -0.0127
H16 -1.321 3.775 3.569 -0.0014 0.0043 0.0000